Computed deprotonation enthalpies (isolated molecules, 298.15 K, from a machine-learned potential, ±0.4 kcal/mol)

**O=C(O)CC1CC1=O**

ion formed	atom	deprotonation enthalpy (kcal/mol)
O=C([O-])CC1CC1=O	O	337.5
O=C(O)CC1[CH-]C1=O	C	345.8
O=C(O)C[C-]1CC1=O	C	350.8
O=C(O)[CH-]C1CC1=O	C	358.4

**O=C1CC1B(O)O**

ion formed	atom	deprotonation enthalpy (kcal/mol)
O=C1CC1B([O-])O	O	347.4
O=C1C[C-]1B(O)O	C	350.5

**O=C1CC1Br**

ion formed	atom	deprotonation enthalpy (kcal/mol)
O=C1C[C-]1Br	C	354.0

**O=C1CC1C(F)(F)F**

ion formed	atom	deprotonation enthalpy (kcal/mol)
O=C1[CH-]C1C(F)(F)F	C	349.1
O=C1C[C-]1C(F)(F)F	C	350.0